## Computed reaction enthalpies from bond strengths (gas phase, 298.15 K, bond dissociation enthalpies in kJ/mol, ±2 kJ/mol)

COc1nc(N)cs1 + water, O -> hydroxylamine, NO + COc1nccs1; broken N-C in COc1nc(N)cs1 446.7, O-H in water, O 496.4; formed N-O in hydroxylamine, NO 265.9, C-H in COc1nccs1 478.5; ΔH 943.1 - 744.4 = 198.7 kJ/mol

CSc1csc(Cl)n1 + hydrogen chloride, Cl -> Clc1csc(Cl)n1 + methanethiol, CS; broken C-S in CSc1csc(Cl)n1 370.3, Cl-H in hydrogen chloride, Cl 431.1; formed C-Cl in Clc1csc(Cl)n1 404.1, S-H in methanethiol, CS 360.3; ΔH 801.4 - 764.4 = 37.0 kJ/mol